Computed proton affinities (isolated molecules, 298.15 K, from a machine-learned potential, ±2 kJ/mol)

CC(=O)OCCC(C)c1ccccc1

ion formed	atom	proton affinity (kJ/mol)
CC(=[OH+])OCCC(C)c1ccccc1	O	862
CC(=O)[OH+]CCC(C)c1ccccc1	O	814

C=C(C)C=CC(=O)CN(C)C

ion formed	atom	proton affinity (kJ/mol)
C=C(C)C=CC(=O)C[NH+](C)C	N	981

CN(C)C1COC(S)C1

ion formed	atom	proton affinity (kJ/mol)
C[NH+](C)C1COC(S)C1	N	962
CN(C)C1C[OH+]C(S)C1	O	838